# Computed bonds broken and formed (isolated molecules, 298.15 K, bond dissociation enthalpies in kJ/mol, ±2 kJ/mol)

CC(=O)CC(O)C1CO1 + C (methane) → CC(=O)CC(C)(O)C1CO1 + [H][H] (hydrogen)
Broken: C-H in CC(=O)CC(O)C1CO1 386, C-H in C (methane) 438
Formed: C-C in CC(=O)CC(C)(O)C1CO1 353, H-H in [H][H] (hydrogen) 435
ΔH = 824 - 788 = 36 kJ/mol

CC(=O)CC(O)CCl + C (methane) → CC(=O)CC(O)C(C)Cl + [H][H] (hydrogen)
Broken: C-H in CC(=O)CC(O)CCl 414, C-H in C (methane) 438
Formed: C-C in CC(=O)CC(O)C(C)Cl 378, H-H in [H][H] (hydrogen) 435
ΔH = 852 - 813 = 39 kJ/mol

CC(=O)CC(O)CF + OO (hydrogen peroxide) → OCC(O)CF + CC(=O)O (acetic acid)
Broken: C-C in CC(=O)CC(O)CF 356, O-O in OO (hydrogen peroxide) 210
Formed: C-O in OCC(O)CF 402, C-O in CC(=O)O (acetic acid) 457
ΔH = 566 - 859 = -293 kJ/mol

CC(=O)CC(O)CS + F (hydrogen fluoride) → OC(CF)CS + CC=O (acetaldehyde)
Broken: C-C in CC(=O)CC(O)CS 360, F-H in F (hydrogen fluoride) 570
Formed: C-F in OC(CF)CS 471, C-H in CC=O (acetaldehyde) 373
ΔH = 930 - 844 = 86 kJ/mol

CC(=O)CC(O)[SiH3] + O (water) → CO (methanol) + O=CCC(O)[SiH3]
Broken: C-C in CC(=O)CC(O)[SiH3] 358, O-H in O (water) 496
Formed: C-O in CO (methanol) 384, C-H in O=CCC(O)[SiH3] 376
ΔH = 854 - 760 = 94 kJ/mol

CC(=O)NCCO + OO (hydrogen peroxide) → CC(=O)NCO + OCO
Broken: C-C in CC(=O)NCCO 345, O-O in OO (hydrogen peroxide) 210
Formed: C-O in CC(=O)NCO 389, C-O in OCO 413
ΔH = 555 - 802 = -247 kJ/mol